**Conformers, computed (gas phase, atoms numbered as in the SMILES, hydrogens last, ±0.1 kcal/mol)**

CS(=O)(=O)[C@@H](N)C(=O)NCCl:

conformer: shape | ΔE (kcal/mol)
1: C1-S2-C5-N6 178°; S2-C5-N6-H16 46°; S2-C5-C7-O8 51°; C5-C7-N9-C10 -173°; C7-N9-C10-Cl11 89° | 0.00
2: C1-S2-C5-N6 180°; S2-C5-N6-H16 -71°; S2-C5-C7-O8 47°; C5-C7-N9-C10 176°; C7-N9-C10-Cl11 -95° | 0.61
3: C1-S2-C5-N6 58°; S2-C5-N6-H16 69°; S2-C5-C7-O8 -138°; C5-C7-N9-C10 173°; C7-N9-C10-Cl11 -95°; hydrogen bond N9-H···O4 2.00 Å | 1.15
4: C1-S2-C5-N6 -85°; S2-C5-N6-H16 61°; S2-C5-C7-O8 22°; C5-C7-N9-C10 173°; C7-N9-C10-Cl11 -86° | 3.68

CS(=O)(=O)[C@@H](N)C(=O)NCF:

1: C1-S2-C5-N6 177°; S2-C5-N6-H16 -71°; S2-C5-C7-O8 51°; C5-C7-N9-C10 -175°; C7-N9-C10-F11 90° | 0.00
2: C1-S2-C5-N6 179°; S2-C5-N6-H16 -70°; S2-C5-C7-O8 47°; C5-C7-N9-C10 178°; C7-N9-C10-F11 -95° | 0.57
3: C1-S2-C5-N6 58°; S2-C5-N6-H16 74°; S2-C5-C7-O8 -132°; C5-C7-N9-C10 -177°; C7-N9-C10-F11 85°; hydrogen bond N9-H···O4 2.01 Å | 1.59

CS(=O)(=O)[C@@H](N)C(=O)NCO:

1: C1-S2-C5-N6 176°; S2-C5-N6-H16 -69°; S2-C5-C7-O8 54°; C5-C7-N9-C10 -176°; C7-N9-C10-O11 65° | 0.00
2: C1-S2-C5-N6 177°; S2-C5-N6-H16 -69°; S2-C5-C7-O8 45°; C5-C7-N9-C10 179°; C7-N9-C10-O11 -68° | 0.61
3: C1-S2-C5-N6 56°; S2-C5-N6-H16 84°; S2-C5-C7-O8 -125°; C5-C7-N9-C10 -177°; C7-N9-C10-O11 65°; hydrogen bond N9-H···O3 2.06 Å | 1.42
4: C1-S2-C5-N6 54°; S2-C5-N6-H16 85°; S2-C5-C7-O8 -131°; C5-C7-N9-C10 -179°; C7-N9-C10-O11 -68°; hydrogen bond N9-H···O3 2.09 Å | 1.44

CS(=O)(=O)CNC(=O)[C@@H](N)Br:

1: C1-S2-C5-N6 67°; S2-C5-N6-C7 -100°; C5-N6-C7-O8 -8°; N6-C7-C9-N10 153°; C7-C9-N10-H19 41° | 0.00
2: C1-S2-C5-N6 -68°; S2-C5-N6-C7 100°; C5-N6-C7-O8 0°; N6-C7-C9-N10 152°; C7-C9-N10-H19 43° | 1.26
3: C1-S2-C5-N6 -71°; S2-C5-N6-C7 95°; C5-N6-C7-O8 6°; N6-C7-C9-N10 13°; C7-C9-N10-H19 -165° | 2.69
4: C1-S2-C5-N6 -64°; S2-C5-N6-C7 97°; C5-N6-C7-O8 6°; N6-C7-C9-N10 -25°; C7-C9-N10-H19 169° | 4.53

CS(=O)(=O)CNC(=O)[C@@H](N)C(F)F:

1: C1-S2-C5-N6 -66°; S2-C5-N6-C7 97°; C5-N6-C7-O8 5°; N6-C7-C9-N10 14°; C7-C9-N10-H21 82° | 0.00
2: C1-S2-C5-N6 68°; S2-C5-N6-C7 -97°; C5-N6-C7-O8 -1°; N6-C7-C9-N10 12°; C7-C9-N10-H21 -158° | 0.66
3: C1-S2-C5-N6 172°; S2-C5-N6-C7 -100°; C5-N6-C7-O8 -12°; N6-C7-C9-N10 14°; C7-C9-N10-H21 -157° | 3.42

CS(=O)(=O)CNC(=O)[C@@H](N)C(N)=O:

1: C1-S2-C5-N6 -64°; S2-C5-N6-C7 100°; C5-N6-C7-O8 2°; N6-C7-C9-N10 -4°; C7-C9-N10-H21 129°; hydrogen bond N6-H···N10 2.11 Å; hydrogen bond N10-H···O13 2.07 Å; hydrogen bond N12-H···O8 2.03 Å | 0.00
2: C1-S2-C5-N6 64°; S2-C5-N6-C7 -96°; C5-N6-C7-O8 -1°; N6-C7-C9-N10 -170°; C7-C9-N10-H21 -130°; hydrogen bond N6-H···O13 1.96 Å; hydrogen bond N10-H···O8 2.08 Å | 0.47